Heats of reaction (computed, gas phase, 298.15 K, ±0.6 kcal/mol):

| reaction | type | heat of reaction (kcal/mol) | ΔG (kcal/mol) |
| --- | --- | --- | --- |
| OCPOC(F)(F)F + ClCl -> OC(Cl)POC(F)(F)F + Cl | chlorination of a saturated carbon | -30.8 | -29.9 |